Acidities, calculated (gas phase, 298.15 K, ±2 kJ/mol)

CC(C)C(C)O:

ion formed     atom  deprotonation enthalpy (kJ/mol)
CC(C)C(C)[O-]  O     1565.1

CS(=O)(=O)N1CCC(CN)C1:

ion formed                  atom  deprotonation enthalpy (kJ/mol)
[CH2-]S(=O)(=O)N1CCC(CN)C1  C     1532.5
CS(=O)(=O)N1CCC(C[NH-])C1   N     1576.6

O=[N+]([O-])CCCC[N+](=O)[O-]:

ion formed                        atom  deprotonation enthalpy (kJ/mol)
O=[N+]([O-])[CH-]CCC[N+](=O)[O-]  C     1452.9

CC(=O)OCNC(=O)OCCc1ccccc1:

ion formed                      atom  deprotonation enthalpy (kJ/mol)
CC(=O)OC[N-]C(=O)OCCc1ccccc1    N     1473.1
[CH2-]C(=O)OCNC(=O)OCCc1ccccc1  C     1500.7

O=C(O)CC(=O)C(=O)c1ccc([N+](=O)[O-])cc1:

ion formed                                   atom  deprotonation enthalpy (kJ/mol)
O=C([O-])CC(=O)C(=O)c1ccc([N+](=O)[O-])cc1   O     1343.8
O=C(O)[CH-]C(=O)C(=O)c1ccc([N+](=O)[O-])cc1  C     1351.6